Heats of reaction, computed (gas phase, 298.15 K, from a machine-learned potential, ±0.03 eV):

reaction	heat of reaction (eV)
O=C(C=C(O)C1CCC1)CC1CCC1 + O → O=C(CC1CCC1)C(O)C(O)C1CCC1	0.175
O=C(C=C(O)C1CCC1)CC1CCC1 + [H][H] → OC(=CC(O)CC1CCC1)C1CCC1	-0.121
O=C(C=C(O)C1CO1)CCCO + CN → CN=C(C=C(O)C1CO1)CCCO + O	-0.042
O=C(C=C(O)C1CO1)CCCO + C=CC=C → O=C(CCCO)C1CC=CCC1(O)C1CO1	-1.378